Electron affinities of radicals (calculated, isolated molecules, 298.15 K, machine-learned potential, ±0.4 kcal/mol):

radical,anion,electron affinity (kcal/mol)
N#C[C]1CCO1,N#C[C-]1CCO1,23.4
[O]C(=O)CC1CCO1,O=C([O-])CC1CCO1,82.7
O=C(O)[CH]C1CCO1,O=C(O)[CH-]C1CCO1,48.7
O=C[C]1CCO1,O=C[C-]1CCO1,26.4
[O]B(O)C1CCO1,[O-]B(O)C1CCO1,69.2
[O]CC1CCO1,[O-]CC1CCO1,46.7
[S]C1CCO1,[S-]C1CCO1,53.5